## Vibrations, calculated (gas phase, harmonic)

### C[C@H](O[C@]12NC[C@H](S)C[C@@H]1[C@@H]2CO)N(N)/C=C/c1ncco1, C14H22N4O3S

Harmonic vibrations (cm^-1): 27, 33, 39, 53, 64, 87, 105, 124, 129, 172, 183, 201, 213, 232, 244, 245, 252, 275, 278, 302, 328, 336, 344, 361, 371, 406, 416, 432, 458, 499, 519, 544, 554, 610, 616, 625, 655, 716, 730, 754, 763, 782, 808, 824, 830, 847, 857, 870, 898, 910, 924, 930, 944, 971, 979, 984, 993, 1001, 1024, 1043, 1057, 1085, 1095, 1103, 1109, 1124, 1137, 1142, 1152, 1172, 1181, 1194, 1199, 1203, 1219, 1258, 1278, 1286, 1293, 1297, 1310, 1326, 1333, 1337, 1345, 1362, 1366, 1375, 1411, 1421, 1424, 1454, 1461, 1465, 1487, 1492, 1495, 1504, 1508, 1527, 1561, 1595, 1649, 1714, 2692, 3006, 3045, 3047, 3052, 3053, 3076, 3092, 3106, 3127, 3138, 3142, 3142, 3155, 3188, 3233, 3272, 3310, 3439, 3508, 3602, 3763
Zero-point energy: 9.944 eV
Entropy at 298.15 K (vibrations below 60 cm^-1 counted as 60): 636.8 J/(mol K)
Rotational constants (GHz): 0.456, 0.142, 0.134

### C[C@H](O[C@H]1[C@@H](C#N)OCO[C@H]1CO)/C(F)=N\O, C9H13FN2O5

Harmonic vibrations (cm^-1): 19, 53, 59, 68, 110, 116, 129, 149, 167, 211, 218, 233, 267, 291, 300, 310, 330, 363, 381, 396, 402, 422, 437, 507, 537, 575, 609, 655, 684, 725, 786, 804, 838, 884, 930, 975, 1007, 1014, 1047, 1054, 1077, 1097, 1109, 1120, 1127, 1151, 1176, 1182, 1216, 1260, 1273, 1315, 1321, 1338, 1349, 1364, 1370, 1379, 1389, 1405, 1414, 1430, 1436, 1439, 1448, 1492, 1508, 1513, 1520, 1731, 2307, 2964, 2979, 2991, 3034, 3053, 3059, 3091, 3108, 3142, 3158, 3169, 3826, 3844
Zero-point energy: 6.368 eV
Entropy at 298.15 K (vibrations below 60 cm^-1 counted as 60): 550.0 J/(mol K)
Rotational constants (GHz): 0.597, 0.399, 0.298

### C[C@H](O[C@H]1[C@@H](CO)OCO[C@H]1C#N)/C(F)=N\O, C9H13FN2O5

Harmonic vibrations (cm^-1): 28, 35, 59, 84, 98, 117, 135, 146, 166, 190, 211, 227, 232, 255, 279, 301, 323, 344, 378, 388, 409, 432, 445, 516, 530, 580, 606, 649, 670, 679, 781, 797, 874, 883, 939, 998, 1012, 1026, 1034, 1057, 1067, 1092, 1096, 1110, 1127, 1152, 1163, 1178, 1232, 1244, 1280, 1300, 1312, 1322, 1336, 1356, 1365, 1373, 1382, 1401, 1412, 1429, 1433, 1439, 1454, 1493, 1506, 1519, 1525, 1743, 2303, 2959, 2977, 2989, 3051, 3055, 3057, 3104, 3117, 3142, 3153, 3168, 3846, 3870
Zero-point energy: 6.357 eV
Entropy at 298.15 K (vibrations below 60 cm^-1 counted as 60): 553.0 J/(mol K)
Rotational constants (GHz): 0.614, 0.422, 0.316

### C[C@H](O[C@@H]1[C@@H](C#N)OCO[C@H]1CO)/C(F)=N\O, C9H13FN2O5

Harmonic vibrations (cm^-1): 12, 32, 50, 62, 99, 104, 137, 152, 174, 210, 228, 236, 270, 284, 295, 309, 352, 364, 384, 390, 416, 431, 442, 492, 547, 559, 584, 624, 672, 685, 721, 790, 883, 920, 936, 980, 1018, 1031, 1044, 1055, 1101, 1105, 1110, 1116, 1138, 1147, 1162, 1181, 1210, 1240, 1265, 1306, 1315, 1326, 1353, 1362, 1375, 1380, 1395, 1406, 1416, 1429, 1432, 1434, 1444, 1494, 1507, 1511, 1520, 1743, 2302, 2975, 2996, 3000, 3036, 3058, 3076, 3107, 3129, 3142, 3154, 3167, 3819, 3845
Zero-point energy: 6.367 eV
Entropy at 298.15 K (vibrations below 60 cm^-1 counted as 60): 551.0 J/(mol K)
Rotational constants (GHz): 0.603, 0.410, 0.313

### C[C@H](O[C@@H]1C[C@@H](Cc2conn2)CCS1)S(N)(=O)=O, C10H17N3O4S2

Harmonic vibrations (cm^-1): 17, 31, 50, 53, 79, 83, 100, 116, 168, 200, 202, 219, 229, 240, 259, 301, 316, 333, 346, 370, 400, 405, 426, 446, 468, 499, 521, 574, 612, 626, 632, 635, 690, 695, 718, 740, 760, 828, 860, 870, 897, 911, 926, 952, 965, 975, 994, 1031, 1038, 1062, 1073, 1088, 1096, 1129, 1142, 1150, 1166, 1174, 1185, 1198, 1211, 1262, 1269, 1298, 1303, 1310, 1323, 1344, 1354, 1364, 1384, 1392, 1398, 1402, 1410, 1421, 1441, 1477, 1485, 1490, 1492, 1496, 1500, 1591, 1636, 3026, 3032, 3044, 3049, 3052, 3056, 3062, 3077, 3082, 3092, 3102, 3111, 3148, 3157, 3278, 3539, 3654
Zero-point energy: 7.804 eV
Entropy at 298.15 K (vibrations below 60 cm^-1 counted as 60): 591.0 J/(mol K)
Rotational constants (GHz): 0.370, 0.293, 0.193

### C[C@H](O[C@H]1C[C@H](F)C[C@@H](C(C)(C)C)C1)c1[nH]ncc1CCO, C17H29FN2O2

Harmonic vibrations (cm^-1): 7, 24, 32, 34, 46, 79, 94, 97, 104, 122, 146, 162, 177, 211, 224, 245, 249, 252, 258, 270, 276, 283, 326, 330, 335, 360, 366, 374, 394, 423, 446, 460, 475, 488, 523, 548, 565, 578, 673, 695, 697, 743, 778, 782, 792, 839, 852, 874, 882, 908, 920, 946, 950, 952, 958, 960, 985, 1014, 1016, 1031, 1041, 1048, 1050, 1066, 1086, 1096, 1111, 1112, 1133, 1144, 1148, 1152, 1164, 1174, 1199, 1220, 1244, 1256, 1269, 1280, 1290, 1299, 1304, 1309, 1319, 1324, 1348, 1360, 1370, 1375, 1378, 1384, 1394, 1398, 1402, 1402, 1406, 1410, 1413, 1422, 1425, 1431, 1459, 1475, 1480, 1488, 1490, 1492, 1495, 1497, 1502, 1504, 1515, 1518, 1518, 1528, 1534, 1632, 3002, 3005, 3012, 3021, 3026, 3028, 3032, 3034, 3036, 3039, 3043, 3047, 3072, 3081, 3098, 3100, 3102, 3103, 3106, 3107, 3110, 3113, 3118, 3120, 3128, 3139, 3240, 3673, 3846
Zero-point energy: 12.243 eV
Entropy at 298.15 K (vibrations below 60 cm^-1 counted as 60): 670.5 J/(mol K)
Rotational constants (GHz): 0.438, 0.155, 0.140